Reaction energies (computed, gas phase, 298.15 K, from a machine-learned potential, ±3 kJ/mol)

reaction                                                                                            type                                                   ΔH (kJ/mol)  Gibbs energy of reaction (kJ/mol)
O=C(C=CO)CC(F)F + O -> O=C(CC(O)O)CC(F)F                                                            addition of water to the C=C bond                      -20.4        26.6
O=C(C=CO)CC(F)F + O -> O=C(CC(F)F)C(O)CO                                                            addition of water to the C=C bond                      11.6         58.3
O=C(C=CO)CC(F)F + O -> OC=CC(O)(O)CC(F)F                                                            hydration of the carbonyl group                        5.4          55.2
O=C(C=CO)CC(F)F + C=CC=C -> O=C(CC(F)F)C1CC=CCC1O                                                   Diels-Alder reaction with 1,3-butadiene                -119.6       -59.0
O=C(C=CO)CC(F)F + [H][H] -> O=C(CCO)CC(F)F                                                          hydrogenation of the C=C bond                          -67.2        -33.5
O=C(C=CO)CC(F)F + ClCl -> O=C(C=CO)CC(F)(F)Cl + Cl                                                  chlorination of a saturated carbon                     -118.6       -113.9
O=C(C=CO)CC(F)F + BrBr -> O=C(CC(F)F)C(Br)C(O)Br                                                    addition of bromine to the C=C bond                    -63.9        -16.5
O=C(C=CO)CC(F)F + Cl -> O=C(CC(F)F)CC(O)Cl                                                          addition of hydrogen chloride to the C=C bond          -22.2        22.0
CP(C)c1cnsc1Br + ClCl -> CP(CCl)c1cnsc1Br + Cl                                                      chlorination of a saturated carbon                     -112.5       -108.7
CP(C)c1cnsc1Br + Cl -> CP(C)c1cnsc1Cl + Br                                                          exchange of bromine for chlorine                       8.1          7.9
CP(C)c1cnsc1Br + ClCl -> CP(C)c1c(Cl)nsc1Br + Cl                                                    chlorination of the aromatic ring                      -116.8       -115.0
CP(C)c1cnsc1Br + O[N+](=O)[O-] -> CP(C)c1c([N+](=O)[O-])nsc1Br + O                                  nitration of the aromatic ring with nitric acid        -95.7        -90.4
COc1nc2ccc(S(C)(=O)=O)cc2[nH]1 + O[N+](=O)[O-] -> COc1nc2ccc(S(C)(=O)=O)c([N+](=O)[O-])c2[nH]1 + O  nitration of the aromatic ring with nitric acid        -100.6       -91.7
COc1nc2ccc(S(C)(=O)=O)cc2[nH]1 + ClCl -> CS(=O)(=O)c1ccc2nc(OCCl)[nH]c2c1 + Cl                      chlorination of a saturated carbon                     -116.6       -112.5
COc1nc2ccc(S(C)(=O)=O)cc2[nH]1 + O[N+](=O)[O-] -> COc1nc2c([N+](=O)[O-])cc(S(C)(=O)=O)cc2[nH]1 + O  nitration of the aromatic ring with nitric acid        -103.5       -97.6
COc1nc2ccc(S(C)(=O)=O)cc2[nH]1 + ClCl -> COc1nc2ccc(S(=O)(=O)CCl)cc2[nH]1 + Cl                      chlorination of a saturated carbon                     -99.0        -95.5
COc1nc2ccc(S(C)(=O)=O)cc2[nH]1 + ClCl -> COc1nc2ccc(S(C)(=O)=O)c(Cl)c2[nH]1 + Cl                    chlorination of the aromatic ring                      -108.0       -104.4
COc1nc2ccc(S(C)(=O)=O)cc2[nH]1 + ClCl -> COc1nc2c(Cl)cc(S(C)(=O)=O)cc2[nH]1 + Cl                    chlorination of the aromatic ring                      -115.7       -113.3
Nc1ccnc(Br)c1 + ClCl -> Nc1cc(Br)ncc1Cl + Cl                                                        chlorination of the aromatic ring                      -122.1       -119.8
Nc1ccnc(Br)c1 + O[N+](=O)[O-] -> Nc1cc(Br)nc([N+](=O)[O-])c1 + O                                    nitration of the aromatic ring with nitric acid        -117.2       -111.8
Nc1ccnc(Br)c1 + Cl -> Nc1ccnc(Cl)c1 + Br                                                            exchange of bromine for chlorine                       2.3          2.3
Nc1ccnc(Br)c1 + ClCl -> Nc1cc(Cl)nc(Br)c1 + Cl                                                      chlorination of the aromatic ring                      -126.5       -124.5
Nc1ccnc(Br)c1 + O[N+](=O)[O-] -> Nc1ccnc(Br)c1[N+](=O)[O-] + O                                      nitration of the aromatic ring with nitric acid        -98.0        -91.2
CC(C)(C)CNC(=O)CC=O + C#N -> CC(C)(C)CNC(=O)CC(O)C#N                                                addition of hydrogen cyanide to the carbonyl group     -69.3        -18.5
CC(C)(C)CNC(=O)CC=O + O -> CC(C)(C)CN + O=CCC(=O)O                                                  hydrolysis of the C(=O)-N bond                         41.6         32.6
CC(C)(C)CNC(=O)CC=O + [H][H] -> CC(C)(C)CNC(=O)CCO                                                  hydrogenation of the C=O bond                          -81.3        -42.9
CC(C)(C)CNC(=O)CC=O + C -> CC(C)(C)CNC=O + CCC=O                                                    exchange of groups with methane                        34.8         24.8
CC(C)(C)CNC(=O)CC=O + C -> CC(C)C + CCNC(=O)CC=O                                                    exchange of groups with methane                        24.4         15.1
CC(C)(C)CNC(=O)CC=O + OO -> CC(C)(C)CNC(=O)CC(=O)O + O                                              oxidation of the C(=O)-H group with hydrogen peroxide  -371.6       -362.7
CC(C)(C)CNC(=O)CC=O + CN -> CN=CCC(=O)NCC(C)(C)C + O                                                imine formation with methylamine                       -25.9        -19.2
CC(C)(C)CNC(=O)CC=O + ClCl -> CC(C)(C)C(Cl)NC(=O)CC=O + Cl                                          chlorination of a saturated carbon                     -128.0       -125.0
COC(=O)c1cccc(P(C)(C)=O)c1 + O[N+](=O)[O-] -> COC(=O)c1cc([N+](=O)[O-])cc(P(C)(C)=O)c1 + O          nitration of the aromatic ring with nitric acid        -118.3       -112.4
COC(=O)c1cccc(P(C)(C)=O)c1 + ClCl -> COC(=O)c1cccc(P(C)(=O)CCl)c1 + Cl                              chlorination of a saturated carbon                     -100.4       -97.3
COC(=O)c1cccc(P(C)(C)=O)c1 + O[N+](=O)[O-] -> COC(=O)c1cccc(P(C)(C)=O)c1[N+](=O)[O-] + O            nitration of the aromatic ring with nitric acid        -90.9        -82.9
COC(=O)c1cccc(P(C)(C)=O)c1 + ClCl -> CP(C)(=O)c1cccc(C(=O)OCCl)c1 + Cl                              chlorination of a saturated carbon                     -111.1       -108.9
COC(=O)c1cccc(P(C)(C)=O)c1 + C -> COC=O + Cc1cccc(P(C)(C)=O)c1                                      exchange of groups with methane                        41.3         28.8
COC(=O)c1cccc(P(C)(C)=O)c1 + O -> CO + CP(C)(=O)c1cccc(C(=O)O)c1                                    hydrolysis of the C(=O)-O bond                         21.3         15.9
COC(=O)c1cccc(P(C)(C)=O)c1 + ClCl -> COC(=O)c1ccc(Cl)c(P(C)(C)=O)c1 + Cl                            chlorination of the aromatic ring                      -117.4       -114.4
COC(=O)c1cccc(P(C)(C)=O)c1 + ClCl -> COC(=O)c1cc(P(C)(C)=O)ccc1Cl + Cl                              chlorination of the aromatic ring                      -100.0       -97.9
O=C(O)C(Nc1ccco1)C1CCC1 + ClCl -> O=C(O)C(Nc1occc1Cl)C1CCC1 + Cl                                    chlorination of the aromatic ring                      -108.5       -105.9
O=C(O)C(Nc1ccco1)C1CCC1 + O[N+](=O)[O-] -> O=C(O)C(Nc1occc1[N+](=O)[O-])C1CCC1 + O                  nitration of the aromatic ring with nitric acid        -139.4       -131.9
O=C(O)C(Nc1ccco1)C1CCC1 -> c1coc(NCC2CCC2)c1 + O=C=O                                                loss of carbon dioxide                                 -21.7        -68.8
O=C(O)C(Nc1ccco1)C1CCC1 + ClCl -> O=C(O)C(Nc1ccc(Cl)o1)C1CCC1 + Cl                                  chlorination of the aromatic ring                      -107.1       -104.7
O=C(O)C(Nc1ccco1)C1CCC1 + ClCl -> O=C(O)C(Cl)(Nc1ccco1)C1CCC1 + Cl                                  chlorination of a saturated carbon                     -117.0       -112.6
O=C(O)C(Nc1ccco1)C1CCC1 + C -> CC1CCC1 + O=C(O)CNc1ccco1                                            exchange of groups with methane                        25.0         13.3
O=C(O)C(Nc1ccco1)C1CCC1 + C -> CC(Nc1ccco1)C1CCC1 + O=CO                                            exchange of groups with methane                        35.3         25.7
O=C(O)C(Nc1ccco1)C1CCC1 + ClCl -> O=C(O)C(Nc1ccco1)C1CCC1Cl + Cl                                    chlorination of a saturated carbon                     -131.5       -129.3
CSc1ccc(Cl)nc1 + ClCl -> ClCSc1ccc(Cl)nc1 + Cl                                                      chlorination of a saturated carbon                     -110.8       -108.6
CSc1ccc(Cl)nc1 + ClCl -> CSc1cnc(Cl)cc1Cl + Cl                                                      chlorination of the aromatic ring                      -115.4       -113.6
CSc1ccc(Cl)nc1 + O[N+](=O)[O-] -> CSc1cnc(Cl)c([N+](=O)[O-])c1 + O                                  nitration of the aromatic ring with nitric acid        -90.9        -85.1
CSc1ccc(Cl)nc1 + OO -> CS(=O)c1ccc(Cl)nc1 + O                                                       oxidation of the sulfur atom with hydrogen peroxide    -207.9       -202.3
CSc1ccc(Cl)nc1 + O[N+](=O)[O-] -> CSc1cnc(Cl)cc1[N+](=O)[O-] + O                                    nitration of the aromatic ring with nitric acid        -94.4        -89.3
CSc1ccc(Cl)nc1 + ClCl -> CSc1ccc(Cl)nc1Cl + Cl                                                      chlorination of the aromatic ring                      -119.7       -117.9
N#CC(Cc1ccccc1)CC(F)F + C -> CC(C#N)Cc1ccccc1 + CC(F)F                                              exchange of groups with methane                        3.4          -6.9
N#CC(Cc1ccccc1)CC(F)F + ClCl -> N#CC(Cc1ccc(Cl)cc1)CC(F)F + Cl                                      chlorination of the aromatic ring                      -121.8       -118.3
N#CC(Cc1ccccc1)CC(F)F + C -> CCC(F)F + N#CCCc1ccccc1                                                exchange of groups with methane                        10.8         -1.7
N#CC(Cc1ccccc1)CC(F)F + O[N+](=O)[O-] -> N#CC(Cc1cccc([N+](=O)[O-])c1)CC(F)F + O                    nitration of the aromatic ring with nitric acid        -123.0       -113.5
N#CC(Cc1ccccc1)CC(F)F + ClCl -> N#CC(Cc1ccccc1Cl)CC(F)F + Cl                                        chlorination of the aromatic ring                      -126.0       -122.5
N#CC(Cc1ccccc1)CC(F)F + ClCl -> N#CC(Cl)(Cc1ccccc1)CC(F)F + Cl                                      chlorination of a saturated carbon                     -99.6        -93.7
N#CC(Cc1ccccc1)CC(F)F + O -> NC(=O)C(Cc1ccccc1)CC(F)F                                               addition of water to the C≡N bond                      -83.1        -35.1
N#CC(Cc1ccccc1)CC(F)F + O[N+](=O)[O-] -> N#CC(Cc1ccc([N+](=O)[O-])cc1)CC(F)F + O                    nitration of the aromatic ring with nitric acid        -124.3       -117.6
NC(=O)c1cc(Br)on1 + O[N+](=O)[O-] -> NC(=O)c1noc(Br)c1[N+](=O)[O-] + O                              nitration of the aromatic ring with nitric acid        -65.5        -59.0
NC(=O)c1cc(Br)on1 + ClCl -> NC(=O)c1noc(Br)c1Cl + Cl                                                chlorination of the aromatic ring                      -91.1        -88.8
NC(=O)c1cc(Br)on1 + Cl -> NC(=O)c1cc(Cl)on1 + Br                                                    exchange of bromine for chlorine                       3.4          3.4
NC(=O)c1cc(Br)on1 + O -> N + O=C(O)c1cc(Br)on1                                                      hydrolysis of the C(=O)-N bond                         24.6         26.6
CN(CC1CC1)C(=O)CC1CC1 + ClCl -> O=C(CC1CC1)N(CCl)CC1CC1 + Cl                                        chlorination of a saturated carbon                     -131.6       -128.0
CN(CC1CC1)C(=O)CC1CC1 + [H][H] -> CC(C)CC(=O)N(C)CC1CC1                                             opening of the three-membered ring with hydrogen       -161.4       -127.3
CN(CC1CC1)C(=O)CC1CC1 + [H][H] -> CC(C)CN(C)C(=O)CC1CC1                                             opening of the three-membered ring with hydrogen       -156.6       -121.5
CN(CC1CC1)C(=O)CC1CC1 + ClCl -> CN(C(=O)CC1CC1)C(Cl)C1CC1 + Cl                                      chlorination of a saturated carbon                     -135.8       -132.0
CN(CC1CC1)C(=O)CC1CC1 + O -> CNCC1CC1 + O=C(O)CC1CC1                                                hydrolysis of the C(=O)-N bond                         22.2         14.5
CN(CC1CC1)C(=O)CC1CC1 + C -> CCC1CC1 + CN(C=O)CC1CC1                                                exchange of groups with methane                        23.3         13.4
CN(CC1CC1)C(=O)CC1CC1 + C -> CC1CC1 + CN(C)C(=O)CC1CC1                                              exchange of groups with methane                        21.9         10.2